# Enthalpies of isomers (calculated, gas phase, 298.15 K)

## C15H16O (±0.3 kcal/mol)

isomer: enthalpy above the lowest of these (kcal/mol)
Cc1ccc(/C=C/C=C\C=C\[C@@H]2CO2)cc1: 0.0
Cc1ccc(/C=C/C=C/C=C\[C@@H]2CO2)cc1: 0.1
Cc1ccc(\C=C/C=C/C=C/[C@@H]2CO2)cc1: 0.9
Cc1ccc(\C=C/C=C/C=C\[C@@H]2CO2)cc1: 2.5

## C9H12O2 (±0.5 kcal/mol)

C#CCCC(=O)/C=C(\O)CC: 0.0
C=C/C=C(/C(=O)OC)C1CC1: 1.5
C#C/C=C/C(=O)OCC(C)C: 4.8
C#CCCC(=O)O[C@@H](C)C=C: 7.7
C#CCC(=O)O[C@@H](C)CC=C: 9.3
C=CCCC(=O)OCC#CC: 9.9
C#CCCOC(=O)CC1CC1: 17.1
OC/C=C/C=C/C=C/[C@@H]1CO1: 27.3

## C8H15NO4Si (±0.2 kcal/mol)

COC(=O)CC(=O)O/N=C/[Si](C)(C)C: 0.0
COC(=O)CC(=O)O/N=C\[Si](C)(C)C: 0.8

## C13H10FNOS (±0.3 kcal/mol)

O=C1N[C@@H](c2cccs2)[C@H]1c1ccc(F)cc1: 0.0
O=C1N[C@@H](c2cccs2)[C@@H]1c1ccc(F)cc1: 0.1